**Calculated electron affinities of radicals (isolated molecules, 298.15 K, ±0.5 kcal/mol)**

| radical | anion | electron affinity (kcal/mol) |
| --- | --- | --- |
| C#CCOC(=O)NCC[NH] | C#CCOC(=O)NCC[NH-] | 33.3 |
| C#CCOC(=O)N[CH]C(=O)O | C#CCOC(=O)N[CH-]C(=O)O | 41.3 |
| C#CCNC(=O)OCOC([CH2])=O | C#CCNC(=O)OCOC([CH2-])=O | 52.4 |
| C#CCNC(=O)OC[S] | C#CCNC(=O)OC[S-] | 64.3 |
| C#CCOC(=O)[N]CC1CC1 | C#CCOC(=O)[N-]CC1CC1 | 66.1 |
| C#CCOC(=O)[N]CC(C)(C)C | C#CCOC(=O)[N-]CC(C)(C)C | 66.7 |
| C#CCOC(=O)[N]CC=C | C#CCOC(=O)[N-]CC=C | 67.6 |
| C#CCOC(=O)[N]CCN | C#CCOC(=O)[N-]CCN | 68.5 |
| C#CC[N]C(=O)OCN(C)C | C#CC[N-]C(=O)OCN(C)C | 68.8 |
| C#CC[N]C(=O)OCc1ccccc1 | C#CC[N-]C(=O)OCc1ccccc1 | 69.9 |
| C#CC[N]C(=O)OCSC | C#CC[N-]C(=O)OCSC | 73.4 |
| C#CC[N]C(=O)OCS | C#CC[N-]C(=O)OCS | 74.2 |
| C#CC[N]C(=O)OCOC(C)=O | C#CC[N-]C(=O)OCOC(C)=O | 74.8 |
| C#CC[N]C(=O)OCO | C#CC[N-]C(=O)OCO | 75.3 |
| [C]#CCOC(=O)NCC1CC1 | [C-]#CCOC(=O)NCC1CC1 | 75.6 |
| [C]#CCOC(=O)NCC=C | [C-]#CCOC(=O)NCC=C | 75.7 |
| [C]#CCNC(=O)OCN(C)C | [C-]#CCNC(=O)OCN(C)C | 77.3 |
| [C]#CCNC(=O)OCc1ccccc1 | [C-]#CCNC(=O)OCc1ccccc1 | 77.3 |
| C#CC[N]C(=O)OCCl | C#CC[N-]C(=O)OCCl | 77.6 |
| [C]#CCNC(=O)OCSC | [C-]#CCNC(=O)OCSC | 77.8 |
| [C]#CCOC(=O)NCC(=O)O | [C-]#CCOC(=O)NCC(=O)O | 78.8 |
| [C]#CCNC(=O)OCOC(C)=O | [C-]#CCNC(=O)OCOC(C)=O | 79.3 |
| [C]#CCNC(=O)OCS | [C-]#CCNC(=O)OCS | 79.5 |
| [C]#CCOC(=O)NCCN | [C-]#CCOC(=O)NCCN | 79.5 |
| [C]#CCNC(=O)OCO | [C-]#CCNC(=O)OCO | 79.9 |
| [C]#CCNC(=O)OCCl | [C-]#CCNC(=O)OCCl | 80.7 |
| [C]#CCOC(=O)NCC(C)(C)C | [C-]#CCOC(=O)NCC(C)(C)C | 82.6 |
| C#CCOC(=O)[N]CC(=O)O | C#CCOC(=O)[N-]CC(=O)O | 87.9 |
| C#CCOC(=O)NCC([O])=O | C#CCOC(=O)NCC(=O)[O-] | 94.4 |